**Vibrations, calculated (isolated molecules, harmonic)**

**CC(C)(C)c1cccc(/C=C/C(F)F)c1, C13H16F2**

Harmonic vibrations (cm^-1): 16, 38, 72, 80, 92, 127, 189, 231, 246, 257, 277, 307, 322, 334, 337, 376, 386, 416, 465, 490, 518, 536, 615, 627, 633, 712, 717, 803, 838, 855, 916, 925, 927, 947, 956, 962, 990, 998, 1015, 1048, 1054, 1079, 1097, 1117, 1149, 1170, 1200, 1232, 1246, 1248, 1277, 1317, 1322, 1342, 1355, 1371, 1400, 1401, 1418, 1430, 1465, 1488, 1490, 1495, 1510, 1513, 1525, 1533, 1632, 1649, 1717, 3029, 3029, 3034, 3100, 3105, 3106, 3111, 3112, 3115, 3117, 3138, 3168, 3184, 3191, 3203, 3216
Zero-point energy: 7.054 eV
Entropy at 298.15 K (vibrations below 60 cm^-1 counted as 60): 512.6 J/(mol K)
Rotational constants (GHz): 1.371, 0.221, 0.206

**CC(C)(C)c1cccc(/C=C\C(F)F)c1, C13H16F2**

Harmonic vibrations (cm^-1): 32, 48, 62, 73, 130, 136, 205, 236, 244, 277, 311, 321, 327, 340, 357, 382, 391, 440, 465, 498, 530, 542, 588, 628, 696, 706, 724, 770, 817, 833, 920, 929, 943, 949, 957, 964, 996, 999, 1015, 1048, 1054, 1062, 1093, 1115, 1139, 1143, 1196, 1213, 1245, 1246, 1252, 1304, 1329, 1353, 1370, 1390, 1401, 1402, 1431, 1457, 1462, 1488, 1491, 1496, 1511, 1514, 1524, 1529, 1626, 1651, 1700, 3028, 3029, 3033, 3104, 3105, 3109, 3111, 3113, 3116, 3118, 3156, 3177, 3190, 3193, 3194, 3213
Zero-point energy: 7.067 eV
Entropy at 298.15 K (vibrations below 60 cm^-1 counted as 60): 505.6 J/(mol K)
Rotational constants (GHz): 0.831, 0.398, 0.303

**C(=N/c1cccnn1)/[C@@H]1CCNC1, C9H12N4**

Harmonic vibrations (cm^-1): 38, 49, 58, 91, 161, 217, 276, 345, 363, 383, 428, 527, 584, 607, 632, 647, 713, 763, 813, 838, 847, 890, 918, 926, 950, 962, 984, 996, 1008, 1026, 1038, 1061, 1107, 1110, 1127, 1151, 1169, 1206, 1218, 1222, 1254, 1265, 1270, 1303, 1324, 1352, 1394, 1406, 1426, 1442, 1466, 1497, 1515, 1530, 1589, 1627, 1705, 2965, 2970, 3074, 3075, 3098, 3104, 3112, 3140, 3192, 3206, 3219, 3542
Zero-point energy: 5.673 eV
Entropy at 298.15 K (vibrations below 60 cm^-1 counted as 60): 439.7 J/(mol K)
Rotational constants (GHz): 2.087, 0.434, 0.394

**C(=N\c1cccnn1)/[C@@H]1CCNC1, C9H12N4**

Harmonic vibrations (cm^-1): 32, 38, 67, 97, 130, 239, 273, 294, 347, 384, 412, 505, 569, 583, 630, 638, 684, 763, 828, 843, 854, 894, 919, 931, 953, 964, 994, 1008, 1011, 1038, 1039, 1062, 1111, 1112, 1129, 1159, 1171, 1207, 1224, 1236, 1265, 1268, 1274, 1309, 1322, 1349, 1395, 1396, 1414, 1440, 1469, 1496, 1516, 1530, 1593, 1627, 1700, 2959, 2975, 3061, 3065, 3086, 3101, 3106, 3128, 3193, 3207, 3220, 3547
Zero-point energy: 5.665 eV
Entropy at 298.15 K (vibrations below 60 cm^-1 counted as 60): 442.6 J/(mol K)
Rotational constants (GHz): 2.543, 0.338, 0.318

**COC(=O)C(N)C(=O)OC, C5H9NO4**

Harmonic vibrations (cm^-1): 42, 48, 87, 144, 154, 164, 189, 227, 252, 278, 330, 349, 391, 479, 584, 706, 744, 830, 893, 930, 975, 1023, 1041, 1159, 1185, 1186, 1208, 1217, 1228, 1246, 1315, 1339, 1426, 1478, 1483, 1497, 1498, 1507, 1508, 1664, 1795, 1809, 3068, 3069, 3073, 3152, 3154, 3185, 3186, 3497, 3578
Zero-point energy: 4.127 eV
Entropy at 298.15 K (vibrations below 60 cm^-1 counted as 60): 439.1 J/(mol K)
Rotational constants (GHz): 1.883, 1.015, 0.748

**O=Cc1coc(/C=N/O)n1, C5H4N2O3**

Harmonic vibrations (cm^-1): 61, 111, 128, 178, 215, 252, 357, 388, 432, 450, 578, 631, 743, 766, 828, 841, 947, 955, 1016, 1018, 1028, 1156, 1251, 1268, 1288, 1370, 1422, 1438, 1592, 1606, 1688, 1756, 2984, 3171, 3305, 3834
Zero-point energy: 2.545 eV
Entropy at 298.15 K (vibrations below 60 cm^-1 counted as 60): 389.6 J/(mol K)
Rotational constants (GHz): 6.944, 0.581, 0.536